## Isomers (calculated, gas phase, 298.15 K, ±0.01 eV)

### C5H12N4O2

isomer: relative enthalpy (eV)
NN[C@@H]1C[C@](N)(C(N)=O)CO1: 0.054
NN[C@@H]1C[C@@](N)(C(N)=O)CO1: 0.000

### C11H16O

O=C1[C@H](C2CC2)CC[C@@H]1C1CC1: 0.024
O=C1[C@@H](C2CC2)CC[C@@H]1C1CC1: 0.000

### C9H22BN3O5S

C[C@@]1(B(O)O)CC[C@H](S(C)(=O)=O)N(CCO)[C@@H]1NN: 0.328
C[C@@]1(B(O)O)CC[C@@H](S(C)(=O)=O)N(CCO)[C@H]1NN: 0.000
C[C@@]1(B(O)O)CC[C@@H](S(C)(=O)=O)N(CCO)[C@@H]1NN: 0.263
C[C@@]1(B(O)O)CC[C@H](S(C)(=O)=O)N(CCO)[C@H]1NN: 0.143